## Computed isomers of C9H18N2O (isolated molecules, 298.15 K, machine-learned potential, ±0.5 kcal/mol)

isomer: relative enthalpy (kcal/mol)
C[C@@H]1OCNC[C@H]2CCCN[C@H]21: 19.0
CC(C)[C@@H]1CN[C@H]2NCOC[C@H]21: 18.1
CN(C)[C@@H]1C[C@@H](CN)CCC1=O: 18.0
CCC1CCN(NC(C)=O)CC1: 14.0
CC(=O)N[C@@H]1CCN(C(C)C)C1: 0.0